Enthalpies of homolysis, calculated (isolated molecules, 298.15 K, ±0.5 kcal/mol):

**COC=Cc1ccc(C)cc1**

bond,radicals formed,enthalpy of homolysis (kcal/mol)
C-O,[CH3] (methyl radical) + Cc1ccc(C=C[O])cc1,54.4
C-H,[CH2]c1ccc(C=COC)cc1 + [H] (hydrogen atom),87.9
C-H,[CH2]OC=Cc1ccc(C)cc1 + [H] (hydrogen atom),97.7
C-O,C[O] (methoxy radical) + [CH]=Cc1ccc(C)cc1,100.0
C-C,COC=Cc1cc[c]cc1 + [CH3] (methyl radical),103.4
C-H,COC=[C]c1ccc(C)cc1 + [H] (hydrogen atom),104.3
C-H,CO[C]=Cc1ccc(C)cc1 + [H] (hydrogen atom),108.9
C-H,COC=Cc1[c]cc(C)cc1 + [H] (hydrogen atom),111.5
C-H,COC=Cc1c[c]c(C)cc1 + [H] (hydrogen atom),112.2
C-C,[CH]=COC + Cc1cc[c]cc1,117.0

**COC=Cc1ccc(F)cc1**

bond,radicals formed,enthalpy of homolysis (kcal/mol)
C-O,[CH3] (methyl radical) + [O]C=Cc1ccc(F)cc1,54.7
C-H,[CH2]OC=Cc1ccc(F)cc1 + [H] (hydrogen atom),97.6
C-O,C[O] (methoxy radical) + [CH]=Cc1ccc(F)cc1,100.0
C-H,COC=[C]c1ccc(F)cc1 + [H] (hydrogen atom),104.6
C-H,CO[C]=Cc1ccc(F)cc1 + [H] (hydrogen atom),109.1
C-H,COC=Cc1[c]cc(F)cc1 + [H] (hydrogen atom),113.0
C-H,COC=Cc1c[c]c(F)cc1 + [H] (hydrogen atom),115.0
C-C,[CH]=COC + Fc1cc[c]cc1,117.4
C-F,COC=Cc1cc[c]cc1 + [F] (fluorine atom),126.6